Bond lengths and angles, calculated (gas phase, atoms numbered as in the SMILES, hydrogens last):

O=Cc1ccc(-c2ccccc2)nc1

| bond | length (Å) |
| --- | --- |
| O1=C2 | 1.211 |
| C2-C3 | 1.474 |
| C3:C4 | 1.395 |
| C4:C5 | 1.380 |
| C5:C6 | 1.404 |
| C6-C7 | 1.479 |
| C7:C8 | 1.397 |
| C8:C9 | 1.389 |
| C9:C10 | 1.390 |
| C10:C11 | 1.392 |
| C11:C12 | 1.388 |
| C6:N13 | 1.340 |
| N13:C14 | 1.332 |
| C14:C3 | 1.390 |
| C12:C7 | 1.397 |

| angle | value (degrees) |
| --- | --- |
| O1-C2-C3 | 123.9 |
| C2-C3-C4 | 121.7 |
| C2-C3-C14 | 120.2 |
| C4-C3-C14 | 118.1 |
| C3-C4-C5 | 118.5 |
| C4-C5-C6 | 119.4 |
| C5-C6-C7 | 121.4 |
| C5-C6-N13 | 122.1 |
| C7-C6-N13 | 116.5 |
| C6-C7-C8 | 121.4 |
| C6-C7-C12 | 119.6 |
| C8-C7-C12 | 119.0 |
| C7-C8-C9 | 120.5 |
| C8-C9-C10 | 120.1 |

NC(=O)c1nn[nH]n1

| bond | length (Å) |
| --- | --- |
| N1-C2 | 1.352 |
| C2=O3 | 1.211 |
| C2-C4 | 1.493 |
| C4:N5 | 1.354 |
| N5:N6 | 1.306 |
| N6:N7 | 1.321 |
| N7:N8 | 1.318 |
| N8:C4 | 1.325 |

| angle | value (degrees) |
| --- | --- |
| N1-C2-O3 | 125.2 |
| N1-C2-C4 | 112.6 |
| O3-C2-C4 | 122.2 |
| C2-C4-N5 | 123.4 |
| C2-C4-N8 | 124.1 |
| N5-C4-N8 | 112.5 |
| C4-N5-N6 | 106.4 |
| N5-N6-N7 | 105.1 |
| N6-N7-N8 | 115.4 |
| N7-N8-C4 | 100.6 |

N[C@@]1(B(O)O)C[C@@H]2[C@@H](CCCN1)[C@@](F)(S(N)(=O)=O)[C@H]2NO

| bond | length (Å) |
| --- | --- |
| N1-C2 | 1.458 |
| C2-B3 | 1.597 |
| B3-O4 | 1.362 |
| B3-O5 | 1.368 |
| C2-C6 | 1.525 |
| C6-C7 | 1.515 |
| C7-C8 | 1.557 |
| C8-C9 | 1.518 |
| C9-C10 | 1.523 |
| C10-C11 | 1.525 |
| C11-N12 | 1.471 |
| C8-C13 | 1.545 |
| C13-F14 | 1.379 |
| C13-S15 | 1.803 |
| S15-N16 | 1.622 |
| S15=O17 | 1.423 |
| S15=O18 | 1.432 |
| C13-C19 | 1.552 |
| C19-N20 | 1.439 |
| N20-O21 | 1.445 |
| N12-C2 | 1.484 |
| C19-C7 | 1.539 |

| angle | value (degrees) |
| --- | --- |
| N1-C2-B3 | 104.7 |
| N1-C2-C6 | 105.9 |
| N1-C2-N12 | 110.2 |
| B3-C2-C6 | 114.1 |
| B3-C2-N12 | 112.4 |
| C6-C2-N12 | 109.3 |
| C2-B3-O4 | 120.0 |
| C2-B3-O5 | 115.6 |
| O4-B3-O5 | 124.4 |
| C2-C6-C7 | 117.8 |
| C6-C7-C8 | 121.1 |
| C6-C7-C19 | 113.5 |
| C8-C7-C19 | 88.9 |
| C7-C8-C9 | 121.0 |

N[C@@]1(B(O)O)C[C@@H]2[C@@H](CCCN1)[C@](F)(S(N)(=O)=O)[C@H]2NO

| bond | length (Å) |
| --- | --- |
| N1-C2 | 1.466 |
| C2-B3 | 1.597 |
| B3-O4 | 1.357 |
| B3-O5 | 1.359 |
| C2-C6 | 1.547 |
| C6-C7 | 1.515 |
| C7-C8 | 1.560 |
| C8-C9 | 1.515 |
| C9-C10 | 1.531 |
| C10-C11 | 1.525 |
| C11-N12 | 1.469 |
| C8-C13 | 1.533 |
| C13-F14 | 1.386 |
| C13-S15 | 1.790 |
| S15-N16 | 1.628 |
| S15=O17 | 1.425 |
| S15=O18 | 1.423 |
| C13-C19 | 1.533 |
| C19-N20 | 1.443 |
| N20-O21 | 1.439 |
| N12-C2 | 1.471 |
| C19-C7 | 1.550 |

| angle | value (degrees) |
| --- | --- |
| N1-C2-B3 | 109.0 |
| N1-C2-C6 | 112.0 |
| N1-C2-N12 | 111.6 |
| B3-C2-C6 | 107.7 |
| B3-C2-N12 | 106.2 |
| C6-C2-N12 | 110.1 |
| C2-B3-O4 | 120.3 |
| C2-B3-O5 | 118.7 |
| O4-B3-O5 | 121.0 |
| C2-C6-C7 | 114.3 |
| C6-C7-C8 | 120.3 |
| C6-C7-C19 | 119.6 |
| C8-C7-C19 | 87.4 |
| C7-C8-C9 | 120.7 |

N[C@@]1(B(O)O)C[C@@H]2[C@@H](NO)[C@](F)(S(N)(=O)=O)[C@H]2CCCN1

| bond | length (Å) |
| --- | --- |
| N1-C2 | 1.477 |
| C2-B3 | 1.596 |
| B3-O4 | 1.360 |
| B3-O5 | 1.362 |
| C2-C6 | 1.538 |
| C6-C7 | 1.514 |
| C7-C8 | 1.543 |
| C8-N9 | 1.433 |
| N9-O10 | 1.440 |
| C8-C11 | 1.549 |
| C11-F12 | 1.378 |
| C11-S13 | 1.798 |
| S13-N14 | 1.644 |
| S13=O15 | 1.429 |
| S13=O16 | 1.423 |
| C11-C17 | 1.535 |
| C17-C18 | 1.510 |
| C18-C19 | 1.523 |
| C19-C20 | 1.531 |
| C20-N21 | 1.477 |
| N21-C2 | 1.468 |
| C17-C7 | 1.556 |

| angle | value (degrees) |
| --- | --- |
| N1-C2-B3 | 114.7 |
| N1-C2-C6 | 107.4 |
| N1-C2-N21 | 111.4 |
| B3-C2-C6 | 104.7 |
| B3-C2-N21 | 106.4 |
| C6-C2-N21 | 112.1 |
| C2-B3-O4 | 118.9 |
| C2-B3-O5 | 121.4 |
| O4-B3-O5 | 119.7 |
| C2-C6-C7 | 117.6 |
| C6-C7-C8 | 114.8 |
| C6-C7-C17 | 120.1 |
| C8-C7-C17 | 88.3 |
| C7-C8-N9 | 116.3 |

c1cc2c([nH]1)CCC2

| bond | length (Å) |
| --- | --- |
| C1:C2 | 1.377 |
| C2:C3 | 1.422 |
| C3:C4 | 1.364 |
| C4:N5 | 1.365 |
| C4-C6 | 1.491 |
| C6-C7 | 1.553 |
| C7-C8 | 1.553 |
| N5:C1 | 1.379 |
| C8-C3 | 1.500 |

| angle | value (degrees) |
| --- | --- |
| C2-C1-N5 | 108.7 |
| C1-C2-C3 | 106.3 |
| C2-C3-C4 | 107.7 |
| C2-C3-C8 | 141.7 |
| C4-C3-C8 | 110.4 |
| C3-C4-N5 | 108.9 |
| C3-C4-C6 | 114.5 |
| N5-C4-C6 | 136.4 |
| C4-N5-C1 | 108.4 |
| C4-C6-C7 | 100.0 |
| C6-C7-C8 | 107.5 |
| C7-C8-C3 | 101.9 |